Isomers, calculated (isolated molecules, 298.15 K)

C12H19F3S (±1.1 kJ/mol):

isomer: enthalpy above the lowest of these (kJ/mol)
CC[C@H]1CC[C@H](C(F)(F)F)[C@H]2SCCC[C@H]12: 14
CC[C@H]1CC[C@H](C(F)(F)F)[C@@H]2SCCC[C@@H]12: 32
CC[C@H]1CC[C@H](C(F)(F)F)[C@@H]2SCCC[C@H]12: 0
CC[C@H]1CC[C@H](C(F)(F)F)[C@H]2SCCC[C@@H]12: 3

C14H17BrN2O2S (±1.3 kJ/mol):

CN[C@H](Br)[C@H](C)c1c(Cc2cncs2)ccc(O)c1O: 0
CN[C@H](Br)[C@@H](C)c1c(Cc2cncs2)ccc(O)c1O: 14

C5H6O3 (±0.8 kJ/mol):

O=C/C=C/CC(=O)O: 0
O=C/C=C\CC(=O)O: 8

C2H4ClNO2S (±1.4 kJ/mol):

O=[N+]([O-])CSCCl: 281
O=C(O)[C@H](Cl)NS: 0

C10H18O (±2 kJ/mol):

CO[C@H]1CCCC[C@H]1C1CC1: 121
C=C[C@H](COC)C[C@@H](C)C=C: 183
CO[C@H]1C[C@H]2CCCCC[C@H]21: 122
CC[C@H]1CC[C@@H](CC(C)=O)C1: 0
C=C[C@@H]1CC[C@@H](COC)CC1: 100
C1CC[C@H]2CCC[C@@H]2COC1: 64

C16H18 (±3 kJ/mol):

C#CC[C@H]1C=CCC[C@@H]1Cc1ccccc1: 0
C#C[C@H](C=C)C[C@H](C=C)Cc1ccccc1: 93
C#CC[C@H](C=C)C[C@@H](C=C)c1ccccc1: 92

C8H13NO2S (±0.9 kJ/mol):

C=CC[C@H]1CCS[C@@H]1O/C=N/O: 3
C=CC[C@H]1CCS[C@H]1O/C=N/O: 0
C=CC[C@H]1CCS[C@H]1O/C=N\O: 3
C=CC[C@H]1CCS[C@@H]1O/C=N\O: 5

C9H9NO2 (±0.9 kJ/mol):

N#CC[C@@H]1C=C[C@@H](C(=O)O)C=C1: 0
N#CC[C@@H]1C=C[C@H](C(=O)O)C=C1: 0